**Calculated conformers (gas phase, atoms numbered as in the SMILES, hydrogens last, ±0.4 kJ/mol)**

**C#Cc1cc2ccc(CO)cc2o1**

conformer: shape | energy above the lowest (kJ/mol)
- 1: C7-C8-C9-O10 52°; C8-C9-O10-H20 55° | 0.00
- 2: C7-C8-C9-O10 -33°; C8-C9-O10-H20 173° | 5.07

**C#CC[C@@H](O)CC(C)C**

- 1: C2-C3-C4-O5 59°; C3-C4-O5-H14 -54°; C3-C4-C6-C7 -177°; C4-C6-C7-C8 -179° | 0.00
- 2: C2-C3-C4-O5 57°; C3-C4-O5-H14 -54°; C3-C4-C6-C7 60°; C4-C6-C7-C8 179° | 3.06
- 3: C2-C3-C4-O5 -66°; C3-C4-O5-H14 63°; C3-C4-C6-C7 55°; C4-C6-C7-C8 -179° | 3.50
- 4: C2-C3-C4-O5 56°; C3-C4-O5-H14 -52°; C3-C4-C6-C7 164°; C4-C6-C7-C8 -168° | 5.40
- 5: C2-C3-C4-O5 175°; C3-C4-O5-H14 -64°; C3-C4-C6-C7 -180°; C4-C6-C7-C8 175° | 6.43